Calculated conformers of C#Cc1n[nH]nc1Sc1cnoc1P(C)C (isolated molecules, atoms numbered as in the SMILES, hydrogens last, ±0.004 eV)

{"conformer": "1", "shape": "N6-C7-S8-C9 -147°; C7-S8-C9-C10 -121°; O12-C13-P14-C15 -44°", "relative_energy_ev": 0.000}
{"conformer": "2", "shape": "N6-C7-S8-C9 -134°; C7-S8-C9-C10 -126°; O12-C13-P14-C15 -128°", "relative_energy_ev": 0.003}
{"conformer": "3", "shape": "N6-C7-S8-C9 -5°; C7-S8-C9-C10 86°; O12-C13-P14-C15 -118°", "relative_energy_ev": 0.027}
{"conformer": "4", "shape": "N6-C7-S8-C9 1°; C7-S8-C9-C10 -86°; O12-C13-P14-C15 14°", "relative_energy_ev": 0.027}